Conformers, computed (isolated molecules, atoms numbered as in the SMILES, hydrogens last, machine-learned potential, ±0.004 eV)

**C#CC/C(=C\[N+](=O)[O-])C1CC1**

| conformer | shape | energy above the lowest (eV) |
| --- | --- | --- |
| 1 | C2-C3-C4-C5 109°; C4-C5-N6-O7 -10°; C3-C4-C9-C10 -88° | 0.000 |
| 2 | C2-C3-C4-C5 95°; C4-C5-N6-O7 -13°; C3-C4-C9-C10 85° | 0.004 |

**CN(C)[C@@H]1NC[C@@H]2CCCC[C@@]23CCN(Cc2cn[nH]n2)C[C@@H]13**

| conformer | shape | energy above the lowest (eV) |
| --- | --- | --- |
| 1 | C1-N2-C4-N5 60°; C14-N15-C16-C17 170°; N15-C16-C17-C18 -36° | 0.000 |
| 2 | C1-N2-C4-N5 56°; C14-N15-C16-C17 69°; N15-C16-C17-C18 51° | 0.023 |
| 3 | C1-N2-C4-N5 54°; C14-N15-C16-C17 66°; N15-C16-C17-C18 -103° | 0.090 |
| 4 | C1-N2-C4-N5 53°; C14-N15-C16-C17 67°; N15-C16-C17-C18 55° | 0.107 |
| 5 | C1-N2-C4-N5 -73°; C14-N15-C16-C17 170°; N15-C16-C17-C18 117° | 0.146 |

**CN(C)[C@@H]1NC[C@@H]2CCCC[C@@]23CCN(Cc2cn[nH]n2)C[C@H]13**

| conformer | shape | energy above the lowest (eV) |
| --- | --- | --- |
| 1 | C1-N2-C4-N5 -77°; C14-N15-C16-C17 -64°; N15-C16-C17-C18 85° | 0.000 |
| 2 | C1-N2-C4-N5 -78°; C14-N15-C16-C17 172°; N15-C16-C17-C18 92° | 0.019 |
| 3 | C1-N2-C4-N5 59°; C14-N15-C16-C17 70°; N15-C16-C17-C18 43° | 0.042 |
| 4 | C1-N2-C4-N5 60°; C14-N15-C16-C17 -64°; N15-C16-C17-C18 -84° | 0.061 |
| 5 | C1-N2-C4-N5 -179°; C14-N15-C16-C17 172°; N15-C16-C17-C18 -50° | 0.079 |

**CN(C)[C@@H]1NC[C@@H]2CCCC[C@]23CCN(Cc2cn[nH]n2)C[C@H]13**

| conformer | shape | energy above the lowest (eV) |
| --- | --- | --- |
| 1 | C1-N2-C4-N5 -54°; C14-N15-C16-C17 168°; N15-C16-C17-C18 -37° | 0.000 |
| 2 | C1-N2-C4-N5 -173°; C14-N15-C16-C17 64°; N15-C16-C17-C18 52° | 0.013 |
| 3 | C1-N2-C4-N5 -53°; C14-N15-C16-C17 65°; N15-C16-C17-C18 43° | 0.013 |
| 4 | C1-N2-C4-N5 -53°; C14-N15-C16-C17 -67°; N15-C16-C17-C18 92° | 0.058 |
| 5 | C1-N2-C4-N5 -54°; C14-N15-C16-C17 167°; N15-C16-C17-C18 92° | 0.059 |

**CN(C)[C@@H]1NC[C@H]2CCCC[C@@]23CCN(Cc2cn[nH]n2)C[C@@H]13**

| conformer | shape | energy above the lowest (eV) |
| --- | --- | --- |
| 1 | C1-N2-C4-N5 59°; C14-N15-C16-C17 169°; N15-C16-C17-C18 -45°; N2 on C4 equatorial; C8 on C7 equatorial; C11 on C12 equatorial; C13 on C12 axial; C22 on C23 equatorial; C6 on C7 equatorial; C13 on C12 axial; C23 on C12 equatorial; C11 on C12 axial; C7 on C12 equatorial; C16 on N15 equatorial; C4 on C23 axial | 0.000 |
| 2 | C1-N2-C4-N5 56°; C14-N15-C16-C17 69°; N15-C16-C17-C18 49°; N2 on C4 equatorial; C8 on C7 equatorial; C11 on C12 equatorial; C13 on C12 axial; C22 on C23 equatorial; C6 on C7 equatorial; C13 on C12 axial; C23 on C12 equatorial; C11 on C12 axial; C7 on C12 equatorial; C16 on N15 equatorial; C4 on C23 axial | 0.021 |
| 3 | C1-N2-C4-N5 76°; C14-N15-C16-C17 166°; N15-C16-C17-C18 -77°; N2 on C4 equatorial; C8 on C7 equatorial; C11 on C12 equatorial; C13 on C12 axial; C22 on C23 equatorial; C6 on C7 equatorial; C13 on C12 axial; C23 on C12 equatorial; C11 on C12 axial; C7 on C12 equatorial; C16 on N15 equatorial; C4 on C23 axial | 0.052 |
| 4 | C1-N2-C4-N5 -70°; C14-N15-C16-C17 -63°; N15-C16-C17-C18 -84°; N2 on C4 equatorial; C8 on C7 equatorial; C11 on C12 equatorial; C13 on C12 axial; C22 on C23 equatorial; C6 on C7 equatorial; C13 on C12 axial; C23 on C12 equatorial; C11 on C12 axial; C7 on C12 equatorial; C16 on N15 equatorial; C4 on C23 axial | 0.067 |
| 5 | C1-N2-C4-N5 -147°; C14-N15-C16-C17 -65°; N15-C16-C17-C18 83°; N2 on C4 equatorial; C8 on C7 equatorial; C11 on C12 equatorial; C13 on C12 axial; C22 on C23 equatorial; C6 on C7 equatorial; C13 on C12 axial; C23 on C12 equatorial; C11 on C12 axial; C7 on C12 equatorial; C16 on N15 equatorial; C4 on C23 axial | 0.093 |

**C[Si](C)(C)C(F)(F)[C@@H]1CCCC[C@H]1CC1CCCC1**

| conformer | shape | energy above the lowest (eV) |
| --- | --- | --- |
| 1 | C1-Si2-C5-F6 -170°; Si2-C5-C8-C9 -51°; C12-C13-C14-C15 -171°; C13-C14-C15-C16 175°; C5 on C8 axial; C14 on C13 axial | 0.000 |
| 2 | C1-Si2-C5-F6 -46°; Si2-C5-C8-C9 -52°; C12-C13-C14-C15 -59°; C13-C14-C15-C16 -57°; C5 on C8 axial; C14 on C13 axial | 0.002 |
| 3 | C1-Si2-C5-F6 72°; Si2-C5-C8-C9 -55°; C12-C13-C14-C15 -140°; C13-C14-C15-C16 69°; C5 on C8 axial; C14 on C13 axial | 0.072 |
| 4 | C1-Si2-C5-F6 76°; Si2-C5-C8-C9 -55°; C12-C13-C14-C15 -58°; C13-C14-C15-C16 -59° | 0.088 |
| 5 | C1-Si2-C5-F6 -161°; Si2-C5-C8-C9 -55°; C12-C13-C14-C15 -164°; C13-C14-C15-C16 -177° | 0.092 |